# Reaction enthalpies from bond strengths, computed (gas phase, 298.15 K, bond dissociation enthalpies in kJ/mol, ±2 kJ/mol)

NC(=O)C(N)C(=O)NCC(=O)O + N (ammonia) -> NN (hydrazine) + NC(C=O)C(=O)NCC(=O)O
Broken: N-C in NC(=O)C(N)C(=O)NCC(=O)O 445.1, N-H in N (ammonia) 448.6
Formed: N-N in NN (hydrazine) 273.5, C-H in NC(C=O)C(=O)NCC(=O)O 392.6
ΔH = 893.7 - 666.1 = 227.6 kJ/mol

NC(=O)C(N)C(=O)NCF + C (methane) -> CC(N)C(N)=O + O=CNCF
Broken: C-C in NC(=O)C(N)C(=O)NCF 320.4, C-H in C (methane) 438.0
Formed: C-C in CC(N)C(N)=O 308.1, C-H in O=CNCF 395.3
ΔH = 758.4 - 703.4 = 55.0 kJ/mol

NC(=O)CNC(=O)C(N)Br + ClCl (chlorine) -> NC(=O)C(Cl)NC(=O)C(N)Br + Cl (hydrogen chloride)
Broken: C-H in NC(=O)CNC(=O)C(N)Br 356.8, Cl-Cl in ClCl (chlorine) 242.0
Formed: C-Cl in NC(=O)C(Cl)NC(=O)C(N)Br 285.2, H-Cl in Cl (hydrogen chloride) 431.1
ΔH = 598.8 - 716.3 = -117.5 kJ/mol